# Bonds broken and formed (calculated, isolated molecules, 298.15 K, bond dissociation enthalpies in kcal/mol, ±0.4 kcal/mol)

NCCCl + hydrogen ([H][H]) -> hydrogen chloride (Cl) + ethylamine (CCN)
Broken: Cl-C in NCCCl 86.0, H-H in hydrogen ([H][H]) 104.1
Formed: Cl-H in hydrogen chloride (Cl) 103.0, C-H in ethylamine (CCN) 101.7
ΔH = 190.1 - 204.7 = -14.6 kcal/mol